## Conformers (calculated, gas phase, atoms numbered as in the SMILES, hydrogens last, from a machine-learned potential, ±0.4 kJ/mol)

### CC(C)/C=N/OC(=O)CC(N)=O

conformer: shape | energy above the lowest (kJ/mol)
1: C1-C2-C4-N5 -118°; C4-N5-O6-C7 178°; N5-O6-C7-O8 -2°; O6-C7-C9-C10 140°; C7-C9-C10-N11 37°; hydrogen bond N11-H···O8 2.02 Å | 0.00
2: C1-C2-C4-N5 -1°; C4-N5-O6-C7 180°; N5-O6-C7-O8 -2°; O6-C7-C9-C10 143°; C7-C9-C10-N11 35°; hydrogen bond N11-H···O8 2.01 Å | 0.50
3: C1-C2-C4-N5 -3°; C4-N5-O6-C7 175°; N5-O6-C7-O8 0°; O6-C7-C9-C10 -146°; C7-C9-C10-N11 -33°; hydrogen bond N11-H···O8 2.00 Å | 0.66
4: C1-C2-C4-N5 122°; C4-N5-O6-C7 -177°; N5-O6-C7-O8 -178°; O6-C7-C9-C10 176°; C7-C9-C10-N11 11°; hydrogen bond N11-H···O8 1.94 Å | 2.42
5: C1-C2-C4-N5 3°; C4-N5-O6-C7 -179°; N5-O6-C7-O8 -179°; O6-C7-C9-C10 179°; C7-C9-C10-N11 6°; hydrogen bond N11-H···O8 1.94 Å | 2.71

### CP(C)[C@@H]1NC(=O)[C@H]1c1ccc([N+](=O)[O-])cc1

1: C1-P2-C4-N5 42°; C6-C8-C9-C10 -35°; C11-C12-N13-O14 179° | 0.00
2: C1-P2-C4-N5 -59°; C6-C8-C9-C10 167°; C11-C12-N13-O14 -180° | 0.51
3: C1-P2-C4-N5 -180°; C6-C8-C9-C10 42°; C11-C12-N13-O14 -178° | 2.97
4: C1-P2-C4-N5 -178°; C6-C8-C9-C10 -153°; C11-C12-N13-O14 179° | 3.20
5: C1-P2-C4-N5 67°; C6-C8-C9-C10 47°; C11-C12-N13-O14 -179° | 3.56

### C[C@@H]1OCCC[C@@H]1/C=N\[C@H]1Cc2ccc3cnccc3c21

1: C6-C7-C8-N9 77°; C8-N9-C10-C11 135°; C1 on C2 equatorial; C8 on C7 axial | 0.00
2: C6-C7-C8-N9 131°; C8-N9-C10-C11 157°; C1 on C2 equatorial; C8 on C7 axial | 2.28
3: C6-C7-C8-N9 95°; C8-N9-C10-C11 77°; C1 on C2 equatorial; C8 on C7 axial | 2.48
4: C6-C7-C8-N9 143°; C8-N9-C10-C11 158°; C1 on C2 axial; C8 on C7 equatorial | 7.53
5: C6-C7-C8-N9 107°; C8-N9-C10-C11 -51°; C1 on C2 equatorial; C8 on C7 axial | 8.13